Enthalpies of isomers (calculated, isolated molecules, 298.15 K)

C6H8N2 (±0.4 kcal/mol):

isomer: enthalpy above the lowest of these (kcal/mol)
C=CC/C=C/C=[N+]=[N-]: 38.8
C#CC/N=C/C=C\N: 33.8
CN(C)C=C=CC#N: 29.8
CC#C/N=C/C=C\N: 28.5
C#C[C@@](N)(C#N)CC: 24.7
N#CCC=C=CCN: 21.8
C#CCC[C@@H](N)C#N: 21.6
CC#CC[C@@H](N)C#N: 18.1
C=CN[C@@H](C#N)C=C: 14.1
CC/C=C/C=N/C#N: 5.2
N#C/C=C\C=C\CN: 4.1
N#CC/C=C/C=C/N: 0.0

C8H12O (±0.4 kcal/mol):

C=COCC(=C)C1CC1: 19.6
C=C(C)[C@@H]1C=C(OC)C1: 14.7
C#CC[C@@H](C=O)C(C)C: 7.6
O=C[C@@H]1C[C@H]1C1CCC1: 4.5
C#CCC[C@@H](C)C(C)=O: 0.0

C5H8N2O3 (±0.2 kcal/mol):

CC(=O)C/C=C/N[N+](=O)[O-]: 3.1
CC(=O)C/C=C\N[N+](=O)[O-]: 0.0

C11H12BF3O4 (±0.8 kcal/mol):

C=COB(O)c1cc(C(F)(F)F)c(CCO)cc1O: 11.8
COc1cc2c(c(B(O)O)c1OC(F)(F)F)CCC2: 0.0

C10H10F3N3O2 (±0.8 kcal/mol):

N[C@@]1(O)C[C@H]1N(C(=O)c1ccccn1)C(F)(F)F: 29.7
CC(=O)NNC(=O)Nc1ccc(C(F)(F)F)cc1: 0.0

C9H12O4S (±0.2 kcal/mol):

CC(=O)O[C@H]1C=C[C@H](S(C)(=O)=O)C=C1: 0.0
CC(=O)O[C@H]1C=C[C@@H](S(C)(=O)=O)C=C1: 0.0

C10H16O2Si (±0.2 kcal/mol):

CC#C[C@@H](O)/C=C\C(=O)[Si](C)(C)C: 1.2
CC#C[C@@H](O)/C=C/C(=O)[Si](C)(C)C: 0.0

C13H18N2 (±0.2 kcal/mol):

CC(C)(C)c1cccc(/C=N\[C@@H]2CN2)c1: 5.0
CC(C)(C)c1cccc(/C=N/[C@@H]2CN2)c1: 0.0